**Tautomeric equilibria (computed, gas phase, 298.15 K, ±1.5 kJ/mol)**

tautomer A	tautomer B	ΔH (A to B) (kJ/mol)	ΔG (A to B) (kJ/mol)
O=C1C=CCC(=O)C1	Oc1cccc(O)c1	-46.3	-43.4
O=C1C=CCC(O)=C1	Oc1cccc(O)c1	-52.2	-51.2
O=C1C=C(O)C=CC1	Oc1cccc(O)c1	-57.9	-55.1
O=C1C=CC=C(O)C1	Oc1cccc(O)c1	-64.8	-61.9